Reaction enthalpies from bond strengths, computed (isolated molecules, 298.15 K, bond dissociation enthalpies in kcal/mol, machine-learned potential, ±0.5 kcal/mol)

c1sc(C2CC2)nc1C1CC1 + [H][H] → c1csc(C2CC2)n1 + C1CC1: ΔH -2.1 kcal/mol
  broken: C-C in c1sc(C2CC2)nc1C1CC1 116.6, H-H in [H][H] 104.1
  formed: C-H in c1csc(C2CC2)n1 114.1, C-H in C1CC1 108.7